Computed positions (Å) and forces (eV/Å, ±0.009), distorted molecules. Atoms in the order of the SMILES, hydrogens last

O[C@@H]1C[C@H]1/C=C\c1ccco1

Energy above the relaxed shape: 1.089 eV

atom x y z Fx Fy Fz
O1 -2.729 -0.050 -2.310 -0.333 0.472 -0.673
C2 -2.391 0.820 -1.248 0.922 -1.449 -1.941
C3 -1.525 1.943 -1.669 -0.317 0.661 4.800
C4 -0.973 0.676 -0.785 -2.995 5.106 4.068
C5 -0.759 0.968 0.751 0.322 -1.287 -3.102
C6 0.150 0.358 1.541 -1.058 0.820 -1.343
C7 1.170 -0.575 1.162 -0.277 0.034 -0.240
C8 2.080 -1.131 1.983 2.120 -0.954 -0.085
C9 2.961 -1.921 1.099 -1.081 0.128 0.497
C10 2.452 -1.811 -0.162 -0.736 0.985 2.548
O11 1.356 -0.997 -0.142 -0.321 0.629 0.711
H12 -2.849 -0.963 -2.048 0.124 0.136 0.535
H13 -3.190 0.955 -0.567 -0.447 0.358 0.791
H14 -1.613 2.925 -1.091 -0.040 -1.636 -0.624
H15 -1.138 2.136 -2.593 0.694 -0.383 -2.463
H16 -0.345 0.105 -1.284 2.506 -2.763 -2.071
H17 -1.484 1.671 1.105 -0.064 0.252 0.569
H18 0.132 0.664 2.555 0.259 -0.060 0.933
H19 2.257 -0.967 3.069 -0.447 -0.126 -1.195
H20 3.719 -2.587 1.451 0.419 -0.022 -0.150
H21 2.613 -2.202 -1.100 0.749 -0.901 -1.563

S[C@@H]1CC[C@H]1c1cccs1

Energy above the relaxed shape: 4.036 eV

atom x y z Fx Fy Fz
S1 -2.734 1.252 0.279 -0.574 3.572 0.582
C2 -1.184 0.961 0.929 5.450 -3.751 3.018
C3 -0.234 2.065 1.704 -0.934 -5.103 -1.758
C4 0.979 1.444 1.043 0.826 4.286 -1.113
C5 0.233 0.771 -0.011 -4.899 2.972 -3.035
C6 0.494 -0.520 -0.563 0.485 -3.107 -0.247
C7 0.389 -1.021 -1.875 -0.557 7.745 0.986
C8 0.719 -2.275 -2.144 0.048 -2.557 -0.817
C9 0.897 -2.841 -0.993 2.488 -7.300 6.450
S10 0.896 -1.951 0.551 -0.678 1.172 -3.557
H11 -3.151 0.149 -0.153 -0.315 -2.668 -0.706
H12 -1.013 -0.012 1.713 -1.216 2.206 -2.110
H13 -0.552 2.893 1.335 -1.202 5.782 -2.776
H14 -0.457 2.139 2.693 0.202 -0.389 3.056
H15 1.339 0.749 1.648 2.065 -2.973 2.831
H16 1.816 2.164 0.724 -1.187 -1.134 0.490
H17 -0.105 1.561 -0.881 1.248 -1.871 1.632
H18 0.260 -0.197 -2.571 -0.266 -0.367 -0.400
H19 0.786 -2.931 -2.963 -0.174 0.219 -1.431
H20 1.181 -4.028 -0.752 -0.809 3.265 -1.095